## Calculated conformers (isolated molecules, atoms numbered as in the SMILES, hydrogens last, machine-learned potential, ±0.4 kJ/mol)

### CC(=O)OB(O)[C@H]1CCC[C@H]2CCN(C(N)=O)CO[C@H]21

| conformer | shape | energy above the lowest (kJ/mol) |
| --- | --- | --- |
| 1 | C1-C2-O4-B5 178°; C2-O4-B5-O6 1°; O4-B5-O6-H24 1°; O4-B5-C7-C8 25°; C13-N14-C15-N16 -178°; B5 on C7 equatorial; C12 on C11 equatorial; O19 on C20 axial; hydrogen bond O6-H···O3 1.85 Å | 0.0 |
| 2 | C1-C2-O4-B5 178°; C2-O4-B5-O6 2°; O4-B5-O6-H24 0°; O4-B5-C7-C8 13°; C13-N14-C15-N16 2°; B5 on C7 equatorial; C12 on C11 equatorial; O19 on C20 axial; hydrogen bond O6-H···O3 1.87 Å | 2.6 |
| 3 | C1-C2-O4-B5 -176°; C2-O4-B5-O6 -1°; O4-B5-O6-H24 0°; O4-B5-C7-C8 -163°; C13-N14-C15-N16 -8°; B5 on C7 equatorial; C12 on C11 equatorial; O19 on C20 axial; hydrogen bond O6-H···O3 1.86 Å | 9.0 |
| 4 | C1-C2-O4-B5 178°; C2-O4-B5-O6 5°; O4-B5-O6-H24 -3°; O4-B5-C7-C8 -8°; C13-N14-C15-N16 -178°; hydrogen bond O6-H···O3 1.86 Å | 18.2 |

### CC(=O)OB(O)[C@H]1CCC[C@@H]2CCN(C(N)=O)CO[C@H]21

| conformer | shape | energy above the lowest (kJ/mol) |
| --- | --- | --- |
| 1 | C1-C2-O4-B5 -178°; C2-O4-B5-O6 -4°; O4-B5-O6-H24 2°; O4-B5-C7-C8 121°; C13-N14-C15-N16 6°; B5 on C7 axial; C12 on C11 equatorial; O19 on C20 equatorial; hydrogen bond O6-H···O3 1.84 Å | 0.0 |
| 2 | C1-C2-O4-B5 177°; C2-O4-B5-O6 3°; O4-B5-O6-H24 -1°; O4-B5-C7-C8 -78°; C13-N14-C15-N16 -178°; B5 on C7 axial; C12 on C11 equatorial; O19 on C20 equatorial; hydrogen bond O6-H···O3 1.86 Å | 2.1 |
| 3 | C1-C2-O4-B5 179°; C2-O4-B5-O6 -1°; O4-B5-O6-H24 0°; O4-B5-C7-C8 177°; C13-N14-C15-N16 -159°; B5 on C7 axial; C12 on C11 equatorial; O19 on C20 equatorial; hydrogen bond O6-H···O3 1.84 Å; hydrogen bond N16-H···O19 2.26 Å | 3.8 |
| 4 | C1-C2-O4-B5 -178°; C2-O4-B5-O6 -3°; O4-B5-O6-H24 2°; O4-B5-C7-C8 121°; C13-N14-C15-N16 -178°; B5 on C7 axial; C12 on C11 equatorial; O19 on C20 equatorial; hydrogen bond O6-H···O3 1.84 Å | 7.2 |
| 5 | C1-C2-O4-B5 155°; C2-O4-B5-O6 159°; O4-B5-O6-H24 -1°; O4-B5-C7-C8 109°; C13-N14-C15-N16 6°; B5 on C7 axial; C12 on C11 equatorial; O19 on C20 equatorial | 17.0 |

### CSCC[C@H](Br)c1ccc(F)cc1

| conformer | shape | energy above the lowest (kJ/mol) |
| --- | --- | --- |
| 1 | C1-S2-C3-C4 65°; S2-C3-C4-C5 58°; C3-C4-C5-Br6 -177°; C4-C5-C7-C8 -116° | 0.0 |
| 2 | C1-S2-C3-C4 -72°; S2-C3-C4-C5 -62°; C3-C4-C5-Br6 -66°; C4-C5-C7-C8 49° | 1.9 |
| 3 | C1-S2-C3-C4 -177°; S2-C3-C4-C5 62°; C3-C4-C5-Br6 -180°; C4-C5-C7-C8 62° | 1.9 |
| 4 | C1-S2-C3-C4 169°; S2-C3-C4-C5 -64°; C3-C4-C5-Br6 -63°; C4-C5-C7-C8 -124° | 4.0 |
| 5 | C1-S2-C3-C4 71°; S2-C3-C4-C5 -180°; C3-C4-C5-Br6 -176°; C4-C5-C7-C8 55° | 4.9 |

### C=C[C@H](CC#N)O/C=C\O

| conformer | shape | energy above the lowest (kJ/mol) |
| --- | --- | --- |
| 1 | C1-C2-C3-C4 121°; C2-C3-C4-C5 -66°; C2-C3-O7-C8 -165°; C3-O7-C8-C9 -125°; C8-C9-O10-H19 4° | 0.0 |
| 2 | C1-C2-C3-C4 -113°; C2-C3-C4-C5 -62°; C2-C3-O7-C8 -167°; C3-O7-C8-C9 -126°; C8-C9-O10-H19 3° | 0.1 |
| 3 | C1-C2-C3-C4 -115°; C2-C3-C4-C5 64°; C2-C3-O7-C8 -67°; C3-O7-C8-C9 -147°; C8-C9-O10-H19 0° | 1.2 |
| 4 | C1-C2-C3-C4 -118°; C2-C3-C4-C5 -58°; C2-C3-O7-C8 -67°; C3-O7-C8-C9 -173°; C8-C9-O10-H19 -2° | 2.5 |
| 5 | C1-C2-C3-C4 -110°; C2-C3-C4-C5 67°; C2-C3-O7-C8 -157°; C3-O7-C8-C9 139°; C8-C9-O10-H19 -1° | 7.2 |

### N#C[C@H]1COC(=O)[C@H]1CO

| conformer | shape | energy above the lowest (kJ/mol) |
| --- | --- | --- |
| 1 | C6-C8-C9-O10 -67°; C8-C9-O10-H17 60°; hydrogen bond O10-H···O7 2.15 Å | 0.0 |
| 2 | C6-C8-C9-O10 58°; C8-C9-O10-H17 176° | 0.3 |
| 3 | C6-C8-C9-O10 -67°; C8-C9-O10-H17 49°; hydrogen bond O10-H···O7 2.19 Å | 4.3 |
| 4 | C6-C8-C9-O10 -166°; C8-C9-O10-H17 -81° | 5.1 |
| 5 | C6-C8-C9-O10 47°; C8-C9-O10-H17 -71° | 9.8 |

### N#C[C@H]1COC(=O)[C@@H]1CO

| conformer | shape | energy above the lowest (kJ/mol) |
| --- | --- | --- |
| 1 | C6-C8-C9-O10 -56°; C8-C9-O10-H17 78° | 0.0 |
| 2 | C6-C8-C9-O10 66°; C8-C9-O10-H17 -57°; hydrogen bond O10-H···O7 2.13 Å | 3.8 |
| 3 | C6-C8-C9-O10 -65°; C8-C9-O10-H17 169° | 9.6 |
| 4 | C6-C8-C9-O10 -177°; C8-C9-O10-H17 -178° | 12.4 |
| 5 | C6-C8-C9-O10 -170°; C8-C9-O10-H17 -72° | 12.5 |